Calculated conformers (isolated molecules, atoms numbered as in the SMILES, hydrogens last, ±0.004 eV):

CC(=O)N1COc2nccc(CCO)c21

conformer,shape,relative energy (eV)
1,C1-C2-N4-C5 21°; C10-C11-C12-C13 65°; C11-C12-C13-O14 52°; C12-C13-O14-H27 39°; hydrogen bond O14-H···O3 1.89 Å,0.000
2,C1-C2-N4-C5 -19°; C10-C11-C12-C13 -78°; C11-C12-C13-O14 -156°; C12-C13-O14-H27 72°,0.062
3,C1-C2-N4-C5 24°; C10-C11-C12-C13 74°; C11-C12-C13-O14 -64°; C12-C13-O14-H27 81°,0.082
4,C1-C2-N4-C5 -24°; C10-C11-C12-C13 -72°; C11-C12-C13-O14 71°; C12-C13-O14-H27 -168°,0.086
5,C1-C2-N4-C5 26°; C10-C11-C12-C13 -84°; C11-C12-C13-O14 -64°; C12-C13-O14-H27 64°,0.123

CC(=O)N1S[C@@H](N)C[C@@H]1CCO

conformer,shape,relative energy (eV)
1,C1-C2-N4-S5 14°; S5-C6-N7-H17 -59°; C8-C9-C10-C11 178°; C9-C10-C11-O12 -59°; C10-C11-O12-H26 81°; hydrogen bond O12-H···O3 1.95 Å,0.000
2,C1-C2-N4-S5 -2°; S5-C6-N7-H17 55°; C8-C9-C10-C11 -178°; C9-C10-C11-O12 -57°; C10-C11-O12-H26 80°; hydrogen bond O12-H···O3 1.92 Å,0.065
3,C1-C2-N4-S5 14°; S5-C6-N7-H17 -180°; C8-C9-C10-C11 178°; C9-C10-C11-O12 -59°; C10-C11-O12-H26 82°; hydrogen bond O12-H···O3 1.94 Å,0.125
4,C1-C2-N4-S5 2°; S5-C6-N7-H17 -166°; C8-C9-C10-C11 -178°; C9-C10-C11-O12 -58°; C10-C11-O12-H26 81°; hydrogen bond O12-H···O3 1.91 Å,0.144
5,C1-C2-N4-S5 13°; S5-C6-N7-H17 -60°; C8-C9-C10-C11 70°; C9-C10-C11-O12 -65°; C10-C11-O12-H26 -70°,0.233

CC(=O)N1S[C@@H](N)C[C@H]1CCO

conformer,shape,relative energy (eV)
1,C1-C2-N4-S5 -11°; S5-C6-N7-H17 -65°; C8-C9-C10-C11 -73°; C9-C10-C11-O12 65°; C10-C11-O12-H26 178°,0.000
2,C1-C2-N4-S5 -12°; S5-C6-N7-H17 -65°; C8-C9-C10-C11 70°; C9-C10-C11-O12 -75°; C10-C11-O12-H26 177°,0.018
3,C1-C2-N4-S5 -14°; S5-C6-N7-H17 -66°; C8-C9-C10-C11 61°; C9-C10-C11-O12 -79°; C10-C11-O12-H26 -69°,0.039
4,C1-C2-N4-S5 -13°; S5-C6-N7-H17 55°; C8-C9-C10-C11 -65°; C9-C10-C11-O12 179°; C10-C11-O12-H26 177°,0.047
5,C1-C2-N4-S5 -12°; S5-C6-N7-H17 55°; C8-C9-C10-C11 69°; C9-C10-C11-O12 -177°; C10-C11-O12-H26 -61°,0.055